**Electron affinities of radicals (computed, gas phase, 298.15 K, from a machine-learned potential, ±0.5 kcal/mol)**

{"radical": "[CH2]S(=O)(=O)CC(N)CCC#N", "anion": "[CH2-]S(=O)(=O)CC(N)CCC#N", "electron_affinity_kcal_per_mol": 62.0}
{"radical": "CS(=O)(=O)[CH]C(N)CCC#N", "anion": "CS(=O)(=O)[CH-]C(N)CCC#N", "electron_affinity_kcal_per_mol": 59.3}
{"radical": "CS(=O)(=O)CC([NH])CCC#N", "anion": "CS(=O)(=O)CC([NH-])CCC#N", "electron_affinity_kcal_per_mol": 50.0}
{"radical": "CS(=O)(=O)CC(N)C[CH]C#N", "anion": "CS(=O)(=O)CC(N)C[CH-]C#N", "electron_affinity_kcal_per_mol": 47.7}